## Computed geometry and vibrations of ClC/C=C\C=C\C1CCC1, C9H13Cl (gas phase, Å, at the energy minimum)

23
ClC/C=C\C=C\C1CCC1
H 0.224 2.815 -0.234
C -0.581 2.222 -0.653
H -0.183 -1.766 0.124
C -1.545 2.869 -1.326
H 2.027 -2.438 -0.804
C 0.524 0.233 0.258
C 0.928 -1.673 1.997
C 1.990 -1.924 0.153
H -1.492 3.947 -1.408
C 0.664 -1.216 0.538
C -0.493 0.793 -0.414
Cl -4.244 2.722 -1.173
H 1.486 -0.908 2.537
H 2.778 -2.982 1.997
H -1.282 0.150 -0.786
H -2.817 2.553 -3.016
H 1.317 0.874 0.636
H -2.683 1.148 -1.950
C -2.713 2.231 -1.984
C 1.869 -2.762 1.443
H 1.331 -3.691 1.259
H 2.824 -1.223 0.216
H 0.070 -1.976 2.593

Vibrational wavenumbers, cm⁻¹: 24, 36, 83, 94, 156, 168, 237, 266, 359, 383, 427, 502, 601, 648, 709, 782, 795, 805, 864, 912, 932, 939, 950, 972, 992, 1005, 1014, 1039, 1096, 1139, 1177, 1205, 1213, 1236, 1257, 1258, 1266, 1273, 1282, 1284, 1302, 1336, 1372, 1449, 1482, 1492, 1499, 1517, 1660, 1706, 3055, 3056, 3062, 3069, 3100, 3116, 3119, 3121, 3135, 3150, 3161, 3171, 3185
Zero-point energy: 519 kJ/mol
Entropy at 298.15 K (vibrations below 60 cm^-1 counted as 60): 436.4 J/(mol K)
Rotational constants (GHz): 3.272, 0.319, 0.307